Calculated bond dissociation enthalpies (gas phase, 298.15 K, from a machine-learned potential, ±0.4 kcal/mol)

COCCCSC:

| bond | radicals formed | bond dissociation enthalpy (kcal/mol) |
| --- | --- | --- |
| C-H | COC[CH]CSC + hydrogen atom, [H] | 98.9 |
| C-H | [CH2]OCCCSC + hydrogen atom, [H] | 96.2 |
| C-H | CO[CH]CCSC + hydrogen atom, [H] | 95.4 |
| C-H | COCC[CH]SC + hydrogen atom, [H] | 93.2 |
| C-H | [CH2]SCCCOC + hydrogen atom, [H] | 93.0 |
| C-O | methoxy radical, C[O] + [CH2]CCSC | 86.4 |
| C-C | [CH2]OC + [CH2]CSC | 86.1 |
| C-O | methyl radical, [CH3] + CSCCC[O] | 83.3 |
| C-C | [CH2]COC + [CH2]SC | 82.8 |
| C-S | [CH2]CCOC + C[S] | 73.4 |
| C-S | COCCC[S] + methyl radical, [CH3] | 73.0 |

COCCP(C)C:

| bond | radicals formed | bond dissociation enthalpy (kcal/mol) |
| --- | --- | --- |
| C-H | [CH2]P(C)CCOC + hydrogen atom, [H] | 98.0 |
| C-H | [CH2]OCCP(C)C + hydrogen atom, [H] | 96.5 |
| C-H | COC[CH]P(C)C + hydrogen atom, [H] | 96.4 |
| C-H | CO[CH]CP(C)C + hydrogen atom, [H] | 94.0 |
| C-O | methoxy radical, C[O] + [CH2]CP(C)C | 84.6 |
| C-O | methyl radical, [CH3] + CP(C)CC[O] | 84.2 |
| C-C | [CH2]OC + [CH2]P(C)C | 81.6 |
| C-P | COCC[P]C + methyl radical, [CH3] | 74.6 |
| C-P | [CH2]COC + C[P]C | 73.7 |

COCCS(C)(=O)=O:

| bond | radicals formed | bond dissociation enthalpy (kcal/mol) |
| --- | --- | --- |
| C-H | [CH2]S(=O)(=O)CCOC + hydrogen atom, [H] | 104.4 |
| C-H | COC[CH]S(C)(=O)=O + hydrogen atom, [H] | 102.9 |
| C-H | [CH2]OCCS(C)(=O)=O + hydrogen atom, [H] | 97.3 |
| C-H | CO[CH]CS(C)(=O)=O + hydrogen atom, [H] | 93.9 |
| C-C | [CH2]OC + [CH2]S(C)(=O)=O | 90.7 |
| C-O | methoxy radical, C[O] + [CH2]CS(C)(=O)=O | 85.9 |
| C-O | methyl radical, [CH3] + CS(=O)(=O)CC[O] | 85.1 |
| C-S | [CH2]COC + C[S](=O)=O | 73.7 |
| C-S | COCC[S](=O)=O + methyl radical, [CH3] | 72.5 |